Calculated tautomers (isolated molecules, 298.15 K, ±2 kJ/mol)

tautomer A: tautomer B, ΔH (A to B) (kJ/mol), ΔG (A to B) (kJ/mol)
CC1=CC(=N)CC(=S)C1: Cc1cc(N)cc(S)c1, -108, -112
C=C1CC(=S)C=C(N)C1: Cc1cc(N)cc(S)c1, -98, -104
CC1=CC(S)=CC(=N)C1: Cc1cc(N)cc(S)c1, -98, -101
CC1=CC(=S)CC(N)=C1: Cc1cc(N)cc(S)c1, -80, -83
CC(C)C(=O)C(=O)CC=C(O)O: C=C(C)C(O)C(=O)CCC(=O)O, -55, -57
C=C(C)C(=O)C(O)CC=C(O)O: C=C(C)C(O)C(=O)CCC(=O)O, -96, -100
CC(C)=C(O)C(O)=CCC(=O)O: C=C(C)C(O)C(=O)CCC(=O)O, -39, -37
CC(C)C(O)C(=O)C=CC(=O)O: C=C(C)C(O)C(=O)CCC(=O)O, -11, -11
CCCC(=C(O)O)[Si](C)(C)C: CCCC(C(=O)O)[Si](C)(C)C, -102, -104
COC(O)=COC(O)=CC(=N)O: COC(=O)COC(=O)CC(N)=O, -225, -226
COC(=O)COC(O)=CC(=N)O: COC(=O)COC(=O)CC(N)=O, -120, -121
COC(O)=COC(=O)CC(=N)O: COC(=O)COC(=O)CC(N)=O, -175, -175
COC(=O)COC(=O)CC(=N)O: COC(=O)COC(=O)CC(N)=O, -58, -57
N#Cc1ccc(C=NOC(O)=CC2CC2)cc1: N#Cc1ccc(C=NOC(=O)CC2CC2)cc1, -89, -89
CN(C)C(N)=C(O)NC=CO: CN(C)C(N)C(=O)NCC=O, -128, -129
CN(C)C(N)=C(O)NCC=O: CN(C)C(N)C(=O)NCC=O, -99, -99
CN(C)C(=N)C(O)NCC=O: CN(C)C(N)C(=O)NCC=O, -73, -68
CN(C)C(N)C(O)=NCC=O: CN(C)C(N)C(=O)NCC=O, -51, -53
NCc1cccc(C(O)=CC2CC2)c1: NCc1cccc(C(=O)CC2CC2)c1, -38, -39
C1CC2=NSNC2=N1: C1Cc2nsnc2N1, -81, -78